Geometry (calculated, isolated molecules, Å, at the energy minimum)

**NCC#C[N+](=O)[O-], C3H4N2O2**

Rotational constants (GHz): 8.654, 1.136, 1.016

11
NCC#C[N+](=O)[O-]
N 0.878 -1.784 1.004
C 0.359 -1.388 -0.296
N -0.925 2.472 -0.423
C -0.491 1.144 -0.409
H 0.168 -1.666 1.713
H -0.463 -2.051 -0.566
C -0.117 0.000 -0.385
O -0.825 3.097 0.624
O -1.369 2.899 -1.479
H 1.134 -1.534 -1.047
H 1.653 -1.188 1.265

**C[S@@](=O)[C@@H]1NC(=O)[C@@H]1[SiH3], C4H9NO2SSi**

Rotational constants (GHz): 1.763, 0.924, 0.686

18
C[S@@](=O)[C@@H]1NC(=O)[C@@H]1[SiH3]
H 3.058 0.230 1.404
C -1.215 -0.306 0.052
H -1.098 2.456 0.157
Si -1.416 1.304 1.014
S 1.546 0.405 -0.392
C -1.697 -0.198 -1.411
H 0.489 -1.742 -0.357
H -0.519 1.297 2.188
H -0.057 -0.611 -2.803
C 2.163 -0.321 1.128
H 2.409 -1.364 0.937
O -2.723 0.104 -1.951
O 2.488 0.024 -1.472
H -1.704 -1.120 0.586
N -0.462 -0.571 -1.882
C 0.141 -0.731 -0.578
H 1.410 -0.225 1.909
H -2.813 1.369 1.472

**C[S@@](=O)[C@@H]1NC(=O)[C@H]1[SiH3], C4H9NO2SSi**

Rotational constants (GHz): 1.785, 0.829, 0.622

18
C[S@@](=O)[C@@H]1NC(=O)[C@H]1[SiH3]
C -0.180 -0.723 -0.050
C 0.889 0.335 -0.433
Si 0.349 1.644 -1.663
H 1.409 0.769 0.423
O -1.144 -2.257 1.865
C -1.334 0.370 2.085
H -1.195 -0.609 -0.440
H 0.525 -2.717 -0.783
H -2.251 0.285 1.505
H -1.561 0.338 3.147
H -0.599 2.556 -0.993
S -0.294 -1.052 1.729
C 1.658 -0.862 -1.028
O 2.719 -1.016 -1.562
H -0.798 1.288 1.845
H 1.515 2.402 -2.143
N 0.625 -1.717 -0.723
H -0.333 0.967 -2.782

**C[S@@](=O)[C@H]1NC(=O)[C@@H]1[SiH3], C4H9NO2SSi**

Rotational constants (GHz): 1.665, 0.912, 0.687

18
C[S@@](=O)[C@H]1NC(=O)[C@@H]1[SiH3]
H 0.616 1.191 -1.817
H 1.958 -0.294 2.225
H -0.563 2.251 -2.632
H 2.711 -2.006 0.686
S -1.611 0.924 -0.999
H -0.278 1.207 0.980
C 0.260 -0.855 0.167
H 2.726 0.315 0.032
C -0.690 0.335 0.466
O -1.812 -0.249 -1.878
N -1.476 -0.555 1.291
H 0.019 2.679 -1.004
O -0.790 -2.810 1.399
H 0.208 -1.173 -0.876
H -2.344 -0.430 1.785
C -0.232 1.859 -1.674
C -0.713 -1.672 1.036
Si 2.012 -0.717 0.812

**C[S@@](=O)[C@H]1NC(=O)[C@H]1[SiH3], C4H9NO2SSi**

Rotational constants (GHz): 1.796, 0.997, 0.778

18
C[S@@](=O)[C@H]1NC(=O)[C@H]1[SiH3]
C -0.771 0.562 0.601
H -0.630 2.681 1.337
S 0.271 -0.397 1.740
H -1.169 0.325 -1.556
H 0.052 -2.727 1.938
H -1.543 -1.946 1.814
H 1.220 -1.743 -1.309
N -0.464 1.976 0.639
C -0.169 2.070 -0.704
Si 1.217 -0.297 -1.587
C -0.337 0.551 -0.890
O 1.612 -0.443 1.103
C -0.530 -1.973 1.416
H -0.528 -2.173 0.347
O 0.098 2.999 -1.411
H 1.018 -0.144 -3.047
H -1.815 0.306 0.793
H 2.468 0.374 -1.225

**CNc1cc(O)cc(C(=O)Cc2nnccc2C=O)c1S(N)(=O)=O, C14H14N4O5S**

Rotational constants (GHz): 0.405, 0.144, 0.111

38
CNc1cc(O)cc(C(=O)Cc2nnccc2C=O)c1S(N)(=O)=O
H 6.158 1.512 2.674
C 0.746 0.143 0.449
H -5.201 0.166 -2.210
H -4.463 1.145 -0.199
C 3.061 1.106 0.627
C 5.099 0.151 1.371
O 0.625 -1.379 -1.733
H 1.869 0.833 -1.162
C -1.490 -0.475 -0.596
C -2.606 1.790 0.582
H 5.819 -0.654 1.404
C -5.094 -0.768 -1.652
N -3.713 -1.093 -1.383
H 1.354 2.127 -0.092
O 1.064 -0.802 1.141
N 3.292 2.218 1.331
H -2.551 3.403 1.590
C -1.237 1.558 0.715
S -0.671 -1.842 -1.348
H -3.262 -1.767 -1.979
C 3.948 0.022 0.621
N 4.403 2.340 2.051
C -3.413 0.915 -0.119
O 4.451 -2.182 -0.060
H -0.611 2.237 1.280
C 5.280 1.338 2.069
H 2.824 -1.267 -0.804
N -0.431 -2.981 -0.209
H -5.665 -0.686 -0.727
O -1.541 -2.431 -2.318
H 0.102 -2.615 0.575
H -5.521 -1.574 -2.241
C -0.700 0.418 0.139
C 1.757 1.117 -0.111
O -3.206 2.877 1.125
H -1.293 -3.429 0.069
C 3.704 -1.235 -0.148
C -2.885 -0.239 -0.724